**Bond dissociation enthalpy by substituent, computed (gas phase, 298.15 K, machine-learned potential, ±2 kJ/mol)**

substituent: molecule; product; bond dissociation enthalpy (kJ/mol)
chloro: COP(=O)(OC)OCCl; [CH2]OP(=O)(OC)OCCl + [H]; 420
trimethylsilyl: COP(=O)(OC)OC[Si](C)(C)C; [CH2]OP(=O)(OC)OC[Si](C)(C)C + [H]; 417
difluoromethyl: COP(=O)(OC)OCC(F)F; [CH2]OP(=O)(OC)OCC(F)F + [H]; 422
H: trimethyl phosphate, COP(=O)(OC)OC; [CH2]OP(=O)(OC)OC + [H]; 418
allyl: C=CCCOP(=O)(OC)OC; [CH2]OP(=O)(OC)OCCC=C + [H]; 421
4-pyridyl: COP(=O)(OC)OCc1ccncc1; [CH2]OP(=O)(OC)OCc1ccncc1 + [H]; 419
2-thienyl: COP(=O)(OC)OCc1cccs1; [CH2]OP(=O)(OC)OCc1cccs1 + [H]; 420
cyanomethyl: COP(=O)(OC)OCCC#N; [CH2]OP(=O)(OC)OCCC#N + [H]; 421
4-methoxyphenyl: COc1ccc(COP(=O)(OC)OC)cc1; [CH2]OP(=O)(OC)OCc1ccc(OC)cc1 + [H]; 419
methoxy: COCOP(=O)(OC)OC; [CH2]OP(=O)(OC)OCOC + [H]; 419
dimethylphosphino: COP(=O)(OC)OCP(C)C; [CH2]OP(=O)(OC)OCP(C)C + [H]; 416
4-cyanophenyl: COP(=O)(OC)OCc1ccc(C#N)cc1; [CH2]OP(=O)(OC)OCc1ccc(C#N)cc1 + [H]; 418

phenyl: CC(=O)NCSCc1ccccc1; CC(=O)NC[S] + [CH2]c1ccccc1; 273
fluoro: CC(=O)NCSCF; CC(=O)NC[S] + [CH2]F; 319
chloro: CC(=O)NCSCCl; CC(=O)NC[S] + [CH2]Cl; 306
benzyl: CC(=O)NCSCCc1ccccc1; CC(=O)NC[S] + [CH2]Cc1ccccc1; 322
cyano: CC(=O)NCSCC#N; CC(=O)NC[S] + [CH2]C#N; 285
4-pyridyl: CC(=O)NCSCc1ccncc1; CC(=O)NC[S] + [CH2]c1ccncc1; 276
H: CSCNC(C)=O; [CH3] + CC(=O)NC[S]; 314
nitro: CC(=O)NCSC[N+](=O)[O-]; CC(=O)NC[S] + [CH2][N+](=O)[O-]; 314
acetyl: CC(=O)CSCNC(C)=O; [CH2]C(C)=O + CC(=O)NC[S]; 296
cyclopropyl: CC(=O)NCSCC1CC1; CC(=O)NC[S] + [CH2]C1CC1; 307
hydroxy: CC(=O)NCSCO; CC(=O)NC[S] + [CH2]O; 320
trifluoromethyl: CC(=O)NCSCC(F)(F)F; CC(=O)NC[S] + [CH2]C(F)(F)F; 321

cyano: CC(CC#N)Cc1ccccc1; C[CH]CC#N + [CH2]c1ccccc1; 331
amino: CC(CN)Cc1ccccc1; C[CH]CN + [CH2]c1ccccc1; 322
carboxy: CC(CC(=O)O)Cc1ccccc1; C[CH]CC(=O)O + [CH2]c1ccccc1; 322
vinyl: C=CCC(C)Cc1ccccc1; C=CC[CH]C + [CH2]c1ccccc1; 322
acetyl: CC(=O)CC(C)Cc1ccccc1; C[CH]CC(C)=O + [CH2]c1ccccc1; 322
benzyl: CC(CCc1ccccc1)Cc1ccccc1; C[CH]CCc1ccccc1 + [CH2]c1ccccc1; 322
carbamoyl: CC(CC(N)=O)Cc1ccccc1; C[CH]CC(N)=O + [CH2]c1ccccc1; 322
mercapto: CC(CS)Cc1ccccc1; C[CH]CS + [CH2]c1ccccc1; 318
ethyl: CCCC(C)Cc1ccccc1; C[CH]CCC + [CH2]c1ccccc1; 318
trifluoromethyl: CC(Cc1ccccc1)CC(F)(F)F; C[CH]CC(F)(F)F + [CH2]c1ccccc1; 318
methoxy: COCC(C)Cc1ccccc1; C[CH]COC + [CH2]c1ccccc1; 327
methylsulfonyl: CC(Cc1ccccc1)CS(C)(=O)=O; C[CH]CS(C)(=O)=O + [CH2]c1ccccc1; 314